## Conformers (computed, isolated molecules, atoms numbered as in the SMILES, hydrogens last, ±0.1 kcal/mol)

### O=C(C[C@@H](O)CCO)C[C@H]1CO1

{"conformer": "1", "shape": "O1-C2-C3-C4 -119°; C2-C3-C4-O5 60°; C3-C4-O5-H16 -78°; C3-C4-C6-C7 -71°; C4-C6-C7-O8 -73°; hydrogen bond O5-H···O12 1.88 Å; hydrogen bond O8-H···O5 1.97 Å", "delta_e_kcal_per_mol": 0.00}
{"conformer": "2", "shape": "O1-C2-C3-C4 -12°; C2-C3-C4-O5 62°; C3-C4-O5-H16 -60°; C3-C4-C6-C7 -66°; C4-C6-C7-O8 -71°; hydrogen bond O5-H···O1 2.03 Å; hydrogen bond O8-H···O5 1.97 Å", "delta_e_kcal_per_mol": 0.01}
{"conformer": "3", "shape": "O1-C2-C3-C4 -39°; C2-C3-C4-O5 74°; C3-C4-O5-H16 -58°; C3-C4-C6-C7 62°; C4-C6-C7-O8 55°; hydrogen bond O5-H···O1 2.14 Å; hydrogen bond O8-H···O12 2.10 Å", "delta_e_kcal_per_mol": 0.50}
{"conformer": "4", "shape": "O1-C2-C3-C4 -7°; C2-C3-C4-O5 166°; C3-C4-O5-H16 167°; C3-C4-C6-C7 168°; C4-C6-C7-O8 60°; hydrogen bond O5-H···O8 1.96 Å", "delta_e_kcal_per_mol": 0.68}
{"conformer": "5", "shape": "O1-C2-C3-C4 16°; C2-C3-C4-O5 -59°; C3-C4-O5-H16 58°; C3-C4-C6-C7 -169°; C4-C6-C7-O8 -48°; hydrogen bond O5-H···O1 2.03 Å", "delta_e_kcal_per_mol": 1.38}

### O=C(C[C@@H](O)CCl)C[C@@H]1CO1

{"conformer": "1", "shape": "O1-C2-C3-C4 -6°; C2-C3-C4-O5 62°; C3-C4-O5-H15 -65°; C3-C4-C6-Cl7 64°; O1-C2-C8-C9 0°; hydrogen bond O5-H···O1 2.10 Å", "delta_e_kcal_per_mol": 0.00}
{"conformer": "2", "shape": "O1-C2-C3-C4 -1°; C2-C3-C4-O5 60°; C3-C4-O5-H15 -65°; C3-C4-C6-Cl7 63°; O1-C2-C8-C9 36°; hydrogen bond O5-H···O1 2.10 Å", "delta_e_kcal_per_mol": 0.22}
{"conformer": "3", "shape": "O1-C2-C3-C4 10°; C2-C3-C4-O5 -55°; C3-C4-O5-H15 55°; C3-C4-C6-Cl7 68°; O1-C2-C8-C9 -83°; hydrogen bond O5-H···O1 2.00 Å", "delta_e_kcal_per_mol": 0.41}
{"conformer": "4", "shape": "O1-C2-C3-C4 12°; C2-C3-C4-O5 -58°; C3-C4-O5-H15 54°; C3-C4-C6-Cl7 61°; O1-C2-C8-C9 55°; hydrogen bond O5-H···O1 2.04 Å", "delta_e_kcal_per_mol": 0.43}
{"conformer": "5", "shape": "O1-C2-C3-C4 2°; C2-C3-C4-O5 167°; C3-C4-O5-H15 73°; C3-C4-C6-Cl7 -64°; O1-C2-C8-C9 -82°", "delta_e_kcal_per_mol": 0.80}